Isomers (calculated, gas phase, 298.15 K)

**C11H16N2 (±0.01 eV)**

isomer,enthalpy above the lowest of these (eV)
CCC/C(=N\C)c1ccc(N)cc1,0.000
CCC/C(=N/C)c1ccc(N)cc1,0.031

**C12H16ClN3O4 (±0.013 eV)**

isomer,enthalpy above the lowest of these (eV)
O=C(Oc1cn[nH]c1)[C@@H]1CC[C@@H]([N+](=O)[O-])CCC[C@H]1Cl,0.000
O=C(Oc1cn[nH]c1)[C@@H]1CC[C@H]([N+](=O)[O-])CCC[C@@H]1Cl,0.037
O=C(Oc1cn[nH]c1)[C@@H]1CC[C@@H]([N+](=O)[O-])CCC[C@@H]1Cl,0.063
O=C(Oc1cn[nH]c1)[C@@H]1CC[C@H]([N+](=O)[O-])CCC[C@H]1Cl,0.064

**C13H20N4O4S2 (±0.014 eV)**

isomer,enthalpy above the lowest of these (eV)
O/N=C/[C@@H]1[C@@H](COc2nnsn2)C[C@@H](S)C[C@@H]1O[C@H]1CCCO1,0.000
O/N=C/[C@@H]1[C@H](COc2nnsn2)C[C@H](S)C[C@H]1O[C@H]1CCCO1,0.014
O/N=C/[C@@H]1[C@@H](COc2nnsn2)C[C@@H](S)C[C@H]1O[C@@H]1CCCO1,0.051
O/N=C/[C@@H]1[C@H](COc2nnsn2)C[C@H](S)C[C@@H]1O[C@H]1CCCO1,0.075

**C14H19N5OS2 (±0.014 eV)**

isomer,enthalpy above the lowest of these (eV)
OCC[C@@H](CN[C@@H]1CCSc2ccccc21)Sc1nn[nH]n1,0.000
OCC[C@@H](CN[C@H]1CCSc2ccccc21)Sc1nn[nH]n1,0.074

**C5H6FNO (±0.016 eV)**

isomer,enthalpy above the lowest of these (eV)
N#CCCC(=O)CF,0.000
Nc1ccc(CF)o1,0.306
N#C[C@@H]1C[C@@H](F)CO1,0.335

**C8H11NO2 (±0.02 eV)**

isomer,enthalpy above the lowest of these (eV)
C[C@@H](O)[C@H](O)c1ccncc1,0.000
CN(C)C(=O)Cc1ccco1,0.394
C#CCC/C(O)=C/NC(C)=O,1.371
CC#CC(=O)CC(=O)N(C)C,1.515
C#COC(=O)[C@@]1(C)CCCN1,2.110
O=C(C[C@@H]1CO1)/N=C/C1CC1,2.261

**C4H11BN2O4 (±0.02 eV)**

isomer,enthalpy above the lowest of these (eV)
N[C@@H](B(O)O)C(=O)NCCO,0.000
COCNC(=O)[C@@H](N)B(O)O,0.394
NN[C@@H]1COCO[C@@H]1B(O)O,2.151

**C12H14 (±0.01 eV)**

isomer,enthalpy above the lowest of these (eV)
C=C(C)/C=C(\C)c1ccccc1,0.000
C=C(C)/C=C(/C)c1ccccc1,0.000